## Reaction thermochemistry, calculated (gas phase, 298.15 K, ±0.7 kcal/mol)

{"reaction": "CC(=O)CNC(=O)OCCl + CO -> COC(C)(O)CNC(=O)OCCl", "type": "addition of methanol to the carbonyl group", "delta_h_kcal_per_mol": -12.3, "delta_g_kcal_per_mol": 2.9}
{"reaction": "CC(=O)CNC(=O)OCCl + ClCl -> CC(=O)C(Cl)NC(=O)OCCl + Cl", "type": "chlorination of a saturated carbon", "delta_h_kcal_per_mol": -30.5, "delta_g_kcal_per_mol": -29.2}
{"reaction": "CC(=O)CNC(=O)OCCl + O -> CC(=O)CNC(=O)OCO + Cl", "type": "exchange of chlorine for hydroxyl", "delta_h_kcal_per_mol": -4.8, "delta_g_kcal_per_mol": -3.4}
{"reaction": "CC(=O)CNC(=O)OCCl + C#N -> CC(O)(C#N)CNC(=O)OCCl", "type": "addition of hydrogen cyanide to the carbonyl group", "delta_h_kcal_per_mol": -13.5, "delta_g_kcal_per_mol": -0.1}
{"reaction": "CC(=O)CNC(=O)OCCl + O -> CC(O)(O)CNC(=O)OCCl", "type": "hydration of the carbonyl group", "delta_h_kcal_per_mol": -6.6, "delta_g_kcal_per_mol": 6.5}
{"reaction": "CC(=O)CNC(=O)OCCl + C -> CC(C)=O + CNC(=O)OCCl", "type": "exchange of groups with methane", "delta_h_kcal_per_mol": 4.1, "delta_g_kcal_per_mol": 1.7}
{"reaction": "CC(=O)CNC(=O)OCCl + NO -> CC(CNC(=O)OCCl)=NO + O", "type": "oxime formation", "delta_h_kcal_per_mol": -12.0, "delta_g_kcal_per_mol": -9.6}
{"reaction": "CC(=O)CNC(=O)OCCl + O -> CC(=O)CN + O=C(O)OCCl", "type": "hydrolysis of the C(=O)-N bond", "delta_h_kcal_per_mol": 8.0, "delta_g_kcal_per_mol": 6.7}
{"reaction": "CC(=O)CNC(=O)OCF + CO -> COC(C)(O)CNC(=O)OCF", "type": "addition of methanol to the carbonyl group", "delta_h_kcal_per_mol": -9.9, "delta_g_kcal_per_mol": 4.2}
{"reaction": "CC(=O)CNC(=O)OCF + O -> CC(O)(O)CNC(=O)OCF", "type": "hydration of the carbonyl group", "delta_h_kcal_per_mol": -6.3, "delta_g_kcal_per_mol": 6.2}
{"reaction": "CC(=O)CNC(=O)OCF + ClCl -> O=C(CCl)CNC(=O)OCF + Cl", "type": "chlorination of a saturated carbon", "delta_h_kcal_per_mol": -23.8, "delta_g_kcal_per_mol": -22.8}
{"reaction": "CC(=O)CNC(=O)OCF + O -> CC(=O)CNC(=O)O + OCF", "type": "hydrolysis of the C(=O)-O bond", "delta_h_kcal_per_mol": 0.2, "delta_g_kcal_per_mol": -1.1}
{"reaction": "CC(=O)CNC(=O)OCF + ClCl -> CC(=O)C(Cl)NC(=O)OCF + Cl", "type": "chlorination of a saturated carbon", "delta_h_kcal_per_mol": -28.4, "delta_g_kcal_per_mol": -27.4}
{"reaction": "CC(=O)CNC(=O)OCF + [H][H] -> CC(O)CNC(=O)OCF", "type": "hydrogenation of the C=O bond", "delta_h_kcal_per_mol": -14.3, "delta_g_kcal_per_mol": -4.3}
{"reaction": "CC(=O)CNC(=O)OCF + NO -> CC(CNC(=O)OCF)=NO + O", "type": "oxime formation", "delta_h_kcal_per_mol": -10.2, "delta_g_kcal_per_mol": -8.4}
{"reaction": "CC(=O)CNC(=O)OCF + C#N -> CC(O)(C#N)CNC(=O)OCF", "type": "addition of hydrogen cyanide to the carbonyl group", "delta_h_kcal_per_mol": -11.3, "delta_g_kcal_per_mol": 1.6}
{"reaction": "CC(=O)CNC(=O)OCN + NO -> CC(CNC(=O)OCN)=NO + O", "type": "oxime formation", "delta_h_kcal_per_mol": -8.8, "delta_g_kcal_per_mol": -7.8}
{"reaction": "CC(=O)CNC(=O)OCN + O -> CC(O)(O)CNC(=O)OCN", "type": "hydration of the carbonyl group", "delta_h_kcal_per_mol": -7.9, "delta_g_kcal_per_mol": 4.6}
{"reaction": "CC(=O)CNC(=O)OCN + ClCl -> CC(=O)C(Cl)NC(=O)OCN + Cl", "type": "chlorination of a saturated carbon", "delta_h_kcal_per_mol": -28.3, "delta_g_kcal_per_mol": -28.2}
{"reaction": "CC(=O)CNC(=O)OCN + ClCl -> NCOC(=O)NCC(=O)CCl + Cl", "type": "chlorination of a saturated carbon", "delta_h_kcal_per_mol": -22.9, "delta_g_kcal_per_mol": -22.9}
{"reaction": "CC(=O)CNC(=O)OCN + CO -> COC(C)(O)CNC(=O)OCN", "type": "addition of methanol to the carbonyl group", "delta_h_kcal_per_mol": -9.4, "delta_g_kcal_per_mol": 4.4}
{"reaction": "CC(=O)CNC(=O)OCN + C#N -> CC(O)(C#N)CNC(=O)OCN", "type": "addition of hydrogen cyanide to the carbonyl group", "delta_h_kcal_per_mol": -11.9, "delta_g_kcal_per_mol": 0.1}
{"reaction": "CC(=O)CNC(=O)OCN + O -> CC(=O)CN + NCOC(=O)O", "type": "hydrolysis of the C(=O)-N bond", "delta_h_kcal_per_mol": 9.4, "delta_g_kcal_per_mol": 6.9}
{"reaction": "CC(=O)CNC(=O)OCN + C -> CC + NCOC(=O)NCC=O", "type": "exchange of groups with methane", "delta_h_kcal_per_mol": 11.3, "delta_g_kcal_per_mol": 10.8}
{"reaction": "CC(=O)CNC(=O)OCN(C)C + C#N -> CN(C)COC(=O)NCC(C)(O)C#N", "type": "addition of hydrogen cyanide to the carbonyl group", "delta_h_kcal_per_mol": -14.4, "delta_g_kcal_per_mol": -0.7}
{"reaction": "CC(=O)CNC(=O)OCN(C)C + O -> CC(=O)CN + CN(C)COC(=O)O", "type": "hydrolysis of the C(=O)-N bond", "delta_h_kcal_per_mol": 8.3, "delta_g_kcal_per_mol": 6.6}
{"reaction": "CC(=O)CNC(=O)OCN(C)C + ClCl -> CC(=O)C(Cl)NC(=O)OCN(C)C + Cl", "type": "chlorination of a saturated carbon", "delta_h_kcal_per_mol": -28.8, "delta_g_kcal_per_mol": -27.2}
{"reaction": "CC(=O)CNC(=O)OCN(C)C + NO -> CC(CNC(=O)OCN(C)C)=NO + O", "type": "oxime formation", "delta_h_kcal_per_mol": -9.0, "delta_g_kcal_per_mol": -6.4}
{"reaction": "CC(=O)CNC(=O)OCN(C)C + O -> CN(C)COC(=O)NCC(C)(O)O", "type": "hydration of the carbonyl group", "delta_h_kcal_per_mol": -7.2, "delta_g_kcal_per_mol": 6.1}
{"reaction": "CC(=O)CNC(=O)OCN(C)C + ClCl -> CC(=O)CNC(=O)OC(Cl)N(C)C + Cl", "type": "chlorination of a saturated carbon", "delta_h_kcal_per_mol": -31.4, "delta_g_kcal_per_mol": -30.0}
{"reaction": "CC(=O)CNC(=O)OCN(C)C + C -> CC + CN(C)COC(=O)NCC=O", "type": "exchange of groups with methane", "delta_h_kcal_per_mol": 10.5, "delta_g_kcal_per_mol": 10.3}
{"reaction": "CC(=O)CNC(=O)OCN(C)C + O -> CC(=O)CNC(=O)O + CN(C)CO", "type": "hydrolysis of the C(=O)-O bond", "delta_h_kcal_per_mol": 3.4, "delta_g_kcal_per_mol": 2.1}
{"reaction": "CC(=O)CNC(=O)OCNC(C)=O + ClCl -> CC(=O)CNC(=O)OCNC(=O)CCl + Cl", "type": "chlorination of a saturated carbon", "delta_h_kcal_per_mol": -26.3, "delta_g_kcal_per_mol": -24.8}
{"reaction": "CC(=O)CNC(=O)OCNC(C)=O + O -> CC(=O)CNC(=O)O + CC(=O)NCO", "type": "hydrolysis of the C(=O)-O bond", "delta_h_kcal_per_mol": 2.6, "delta_g_kcal_per_mol": 0.9}
{"reaction": "CC(=O)CNC(=O)OCNC(C)=O + O -> CC(=O)CNC(=O)OCN + CC(=O)O", "type": "hydrolysis of the C(=O)-N bond", "delta_h_kcal_per_mol": 3.8, "delta_g_kcal_per_mol": 2.8}
{"reaction": "CC(=O)CNC(=O)OCNC(C)=O + NO -> CC(=O)NCOC(=O)NCC(C)=NO + O", "type": "oxime formation", "delta_h_kcal_per_mol": -9.0, "delta_g_kcal_per_mol": -6.7}
{"reaction": "CC(=O)CNC(=O)OCNC(C)=O + CN -> CN=C(C)CNC(=O)OCNC(C)=O + O", "type": "imine formation with methylamine", "delta_h_kcal_per_mol": -1.7, "delta_g_kcal_per_mol": 0.0}
{"reaction": "CC(=O)CNC(=O)OCNC(C)=O + C#N -> CC(=O)NCOC(=O)NCC(C)(O)C#N", "type": "addition of hydrogen cyanide to the carbonyl group", "delta_h_kcal_per_mol": -9.6, "delta_g_kcal_per_mol": 2.9}
{"reaction": "CC(=O)CNC(=O)OCNC(C)=O + O -> CC(=O)CN + CC(=O)NCOC(=O)O", "type": "hydrolysis of the C(=O)-N bond", "delta_h_kcal_per_mol": 12.0, "delta_g_kcal_per_mol": 9.7}
{"reaction": "CC(=O)CNC(=O)OCNC(C)=O + [H][H] -> CC(=O)NCOC(=O)NCC(C)O", "type": "hydrogenation of the C=O bond", "delta_h_kcal_per_mol": -14.5, "delta_g_kcal_per_mol": -4.9}
{"reaction": "CC(=O)CNC(=O)OCOC(C)=O + ClCl -> CC(=O)CNC(=O)OC(Cl)OC(C)=O + Cl", "type": "chlorination of a saturated carbon", "delta_h_kcal_per_mol": -27.6, "delta_g_kcal_per_mol": -28.8}
{"reaction": "CC(=O)CNC(=O)OCOC(C)=O + [H][H] -> CC(=O)OCOC(=O)NCC(C)O", "type": "hydrogenation of the C=O bond", "delta_h_kcal_per_mol": -13.9, "delta_g_kcal_per_mol": -5.6}
{"reaction": "CC(=O)CNC(=O)OCOC(C)=O + C -> CC(C)=O + CNC(=O)OCOC(C)=O", "type": "exchange of groups with methane", "delta_h_kcal_per_mol": 4.8, "delta_g_kcal_per_mol": -0.1}
{"reaction": "CC(=O)CNC(=O)OCOC(C)=O + CN -> CN=C(C)CNC(=O)OCOC(C)=O + O", "type": "imine formation with methylamine", "delta_h_kcal_per_mol": 0.7, "delta_g_kcal_per_mol": 0.4}
{"reaction": "CC(=O)CNC(=O)OCOC(C)=O + O -> CC(=O)CN + CC(=O)OCOC(=O)O", "type": "hydrolysis of the C(=O)-N bond", "delta_h_kcal_per_mol": 10.0, "delta_g_kcal_per_mol": 6.1}
{"reaction": "CC(=O)CNC(=O)OCOC(C)=O + C -> CC + CC(=O)OCOC(=O)NCC=O", "type": "exchange of groups with methane", "delta_h_kcal_per_mol": 11.8, "delta_g_kcal_per_mol": 10.6}
{"reaction": "CC(=O)CNC(=O)OCOC(C)=O + C#N -> CC(=O)OCOC(=O)NCC(C)(O)C#N", "type": "addition of hydrogen cyanide to the carbonyl group", "delta_h_kcal_per_mol": -10.9, "delta_g_kcal_per_mol": 0.1}
{"reaction": "CC(=O)CNC(=O)OCOC(C)=O + NO -> CC(=O)OCOC(=O)NCC(C)=NO + O", "type": "oxime formation", "delta_h_kcal_per_mol": -9.1, "delta_g_kcal_per_mol": -9.2}
{"reaction": "CC(=O)CNC(=O)OC[N+](=O)[O-] + C -> CC(C)=O + CNC(=O)OC[N+](=O)[O-]", "type": "exchange of groups with methane", "delta_h_kcal_per_mol": 4.6, "delta_g_kcal_per_mol": 1.6}
{"reaction": "CC(=O)CNC(=O)OC[N+](=O)[O-] + 3 [H][H] -> CC(=O)CNC(=O)OCN + 2 O", "type": "reduction of the nitro group with hydrogen", "delta_h_kcal_per_mol": -110.5, "delta_g_kcal_per_mol": -106.8}
{"reaction": "CC(=O)CNC(=O)OC[N+](=O)[O-] + O -> CC(=O)CN + O=C(O)OC[N+](=O)[O-]", "type": "hydrolysis of the C(=O)-N bond", "delta_h_kcal_per_mol": 11.0, "delta_g_kcal_per_mol": 9.2}
{"reaction": "CC(=O)CNC(=O)OC[N+](=O)[O-] + O -> CC(O)(O)CNC(=O)OC[N+](=O)[O-]", "type": "hydration of the carbonyl group", "delta_h_kcal_per_mol": -7.3, "delta_g_kcal_per_mol": 5.6}
{"reaction": "CC(=O)CNC(=O)OC[N+](=O)[O-] + CO -> COC(C)(O)CNC(=O)OC[N+](=O)[O-]", "type": "addition of methanol to the carbonyl group", "delta_h_kcal_per_mol": -9.3, "delta_g_kcal_per_mol": 4.9}
{"reaction": "CC(=O)CNC(=O)OC[N+](=O)[O-] + C#N -> CC(O)(C#N)CNC(=O)OC[N+](=O)[O-]", "type": "addition of hydrogen cyanide to the carbonyl group", "delta_h_kcal_per_mol": -11.0, "delta_g_kcal_per_mol": 1.9}
{"reaction": "CC(=O)CNC(=O)OC[N+](=O)[O-] + NO -> CC(CNC(=O)OC[N+](=O)[O-])=NO + O", "type": "oxime formation", "delta_h_kcal_per_mol": -10.2, "delta_g_kcal_per_mol": -8.4}
{"reaction": "CC(=O)CNC(=O)OC[N+](=O)[O-] + ClCl -> CC(=O)CNC(=O)OC(Cl)[N+](=O)[O-] + Cl", "type": "chlorination of a saturated carbon", "delta_h_kcal_per_mol": -21.6, "delta_g_kcal_per_mol": -20.7}
{"reaction": "CC(=O)CNC(=O)OCc1ccccc1 + C -> COC(=O)NCC(C)=O + Cc1ccccc1", "type": "exchange of groups with methane", "delta_h_kcal_per_mol": 4.3, "delta_g_kcal_per_mol": 0.5}
{"reaction": "CC(=O)CNC(=O)OCc1ccccc1 + O -> CC(=O)CN + O=C(O)OCc1ccccc1", "type": "hydrolysis of the C(=O)-N bond", "delta_h_kcal_per_mol": 9.0, "delta_g_kcal_per_mol": 6.8}
{"reaction": "CC(=O)CNC(=O)OCc1ccccc1 + CO -> COC(C)(O)CNC(=O)OCc1ccccc1", "type": "addition of methanol to the carbonyl group", "delta_h_kcal_per_mol": -10.5, "delta_g_kcal_per_mol": 4.4}
{"reaction": "CC(=O)CNC(=O)OCc1ccccc1 + O[N+](=O)[O-] -> CC(=O)CNC(=O)OCc1ccc([N+](=O)[O-])cc1 + O", "type": "nitration of the aromatic ring with nitric acid", "delta_h_kcal_per_mol": -30.6, "delta_g_kcal_per_mol": -29.1}
{"reaction": "CC(=O)CNC(=O)OCc1ccccc1 + [H][H] -> CC(O)CNC(=O)OCc1ccccc1", "type": "hydrogenation of the C=O bond", "delta_h_kcal_per_mol": -14.7, "delta_g_kcal_per_mol": -4.8}
{"reaction": "CC(=O)CNC(=O)OCc1ccccc1 + C -> CC(C)=O + CNC(=O)OCc1ccccc1", "type": "exchange of groups with methane", "delta_h_kcal_per_mol": 4.8, "delta_g_kcal_per_mol": 1.7}
{"reaction": "CC(=O)CNC(=O)OCc1ccccc1 + ClCl -> O=C(CCl)CNC(=O)OCc1ccccc1 + Cl", "type": "chlorination of a saturated carbon", "delta_h_kcal_per_mol": -24.0, "delta_g_kcal_per_mol": -22.9}
{"reaction": "CC(=O)CNC(=O)OCc1ccccc1 + ClCl -> CC(=O)C(Cl)NC(=O)OCc1ccccc1 + Cl", "type": "chlorination of a saturated carbon", "delta_h_kcal_per_mol": -29.1, "delta_g_kcal_per_mol": -28.1}